Enthalpies of isomers (computed, gas phase, 298.15 K, ±2 kJ/mol)

**C15H27N7O**

isomer,enthalpy above the lowest of these (kJ/mol)
CC(C)[C@H]1N[C@@]2(CCCc3ncncn3)[C@H](NN)CCN[C@H]2O1,6.6
CC(C)[C@H]1N[C@]2(CCCc3ncncn3)[C@@H](NN)CCN[C@@H]2O1,0.0
CC(C)[C@H]1N[C@]2(CCCc3ncncn3)[C@@H](NCC[C@@H]2NN)O1,12.4
CC(C)[C@H]1N[C@]2(CCCc3ncncn3)[C@H](NN)CCN[C@@H]2O1,16.3

**C9H14N2O3S**

isomer,enthalpy above the lowest of these (kJ/mol)
O=S(=O)(c1cocn1)[C@H]1CCCCNC1,77.5
CCc1c(CCO)ncnc1S(C)(=O)=O,0.0